Electron affinities of radicals, computed (gas phase, 298.15 K, ±0.02 eV)

radical: anion | electron affinity (eV)
[CH2]C(=O)C=NOC(=O)C[Si](C)(C)C: [CH2-]C(=O)C=NOC(=O)C[Si](C)(C)C | 2.508
CC(=O)C=NOC(=O)[CH][Si](C)(C)C: CC(=O)C=NOC(=O)[CH-][Si](C)(C)C | 2.732
[O]C(=O)CC=[O+][O-]: O=C([O-])CC=[O+][O-] | 4.212
[NH]CN1CCC(Cc2ccccc2)CC1: [NH-]CN1CCC(Cc2ccccc2)CC1 | 1.041
FC1=C[N]c2cc(Cl)ccc21: Fc1c[n-]c2cc(Cl)ccc12 | 2.705
COCC1CC1C[NH]: COCC1CC1C[NH-] | 0.850
C=C[CH]C(=O)Nc1cccc(SC)c1: C=C[CH-]C(=O)Nc1cccc(SC)c1 | 1.988
C=CCC(=O)[N]c1cccc(SC)c1: C=CCC(=O)[N-]c1cccc(SC)c1 | 2.908
[O]Cc1ccc2ccccc2c1: [O-]Cc1ccc2ccccc2c1 | 2.282